Calculated positions (pm) and forces (nN, ±0.014), one bond to hydrogen stretched or pressed. Atoms in the order of the SMILES, hydrogens last

molecule,bond,relaxed length (pm),length (pm),"force on H, away from its neighbour (nN)",energy above the relaxed shape (zJ)
NC(=O)C(=O)/C=C/[C@H](O)C(F)(F)F,C7–H17,108.3,95.4,10.581,60
CC(C)(C)C(=C=O)CC1CCC1,C4–H21,109.2,131.0,-6.278,84

NC(=O)C(=O)/C=C/[C@H](O)C(F)(F)F

atom,x (pm),y (pm),z (pm),Fx (nN),Fy (nN),Fz (nN)
N1,-143.1,56.1,381.7,-0.009,-0.015,-0.042
C2,-42.7,50.6,292.4,-0.002,0.020,0.020
O3,72.9,82.0,313.2,-0.012,-0.012,0.010
C4,-88.1,-1.2,155.2,0.025,0.003,-0.024
O5,-204.4,-31.7,137.7,0.002,-0.015,-0.012
C6,17.0,-9.7,52.0,0.169,0.021,-0.026
C7,-15.1,-52.0,-70.5,9.632,2.641,2.178
C8,83.6,-64.5,-181.7,0.116,0.069,0.084
O9,209.9,-21.5,-139.4,-0.003,-0.028,-0.048
C10,38.1,16.8,-302.6,0.042,0.049,0.001
F11,-77.6,-29.7,-350.1,-0.032,-0.025,0.027
F12,22.7,145.7,-274.7,0.001,-0.025,-0.007
F13,129.0,7.2,-400.7,0.006,-0.002,-0.007
H14,-235.2,28.2,353.1,0.022,0.008,0.008
H15,-125.0,89.3,474.5,-0.004,0.002,0.014
H16,117.2,19.1,79.0,0.021,0.015,0.029
H17,-105.3,-76.2,-90.0,-9.992,-2.695,-2.205
H18,85.3,-168.6,-216.0,0.008,-0.015,-0.013
H19,272.8,-36.5,-210.3,0.007,0.007,0.012

CC(C)(C)C(=C=O)CC1CCC1

atom,x (pm),y (pm),z (pm),Fx (nN),Fy (nN),Fz (nN)
C1,-138.3,-132.2,214.5,-0.024,-0.177,0.040
C2,-134.3,-140.0,61.8,0.012,0.037,-0.469
C3,-253.9,-63.9,4.0,0.011,0.082,0.030
C4,-143.5,-286.2,19.1,0.129,-0.417,-5.191
C5,-4.5,-77.6,11.3,0.029,0.002,0.002
C6,72.5,-146.0,-70.5,-0.077,-0.006,0.025
O7,141.0,-206.6,-143.2,0.055,0.002,-0.026
C8,37.8,61.8,52.0,-0.013,-0.042,0.026
C9,157.4,113.9,-24.6,0.004,0.045,-0.005
C10,200.1,260.7,-2.7,0.048,-0.024,-0.032
C11,232.3,269.0,-153.6,0.017,0.026,0.027
C12,141.0,146.3,-175.0,0.008,-0.030,-0.024
H13,-52.9,-184.3,258.0,-0.009,0.006,0.009
H14,-136.9,-29.0,249.3,0.001,-0.002,-0.038
H15,-229.7,-178.8,251.8,0.023,0.029,0.004
H16,-250.9,41.7,30.9,-0.009,-0.037,0.010
H17,-255.3,-71.5,-104.7,0.020,-0.013,-0.001
H18,-347.0,-105.5,42.7,-0.024,-0.008,0.002
H19,-61.3,-344.6,60.9,0.023,-0.016,-0.338
H20,-237.2,-329.5,54.3,-0.001,-0.010,-0.329
H21,-140.4,-297.9,-111.3,-0.155,0.525,6.254
H22,59.8,63.7,159.2,0.003,0.012,0.001
H23,-45.9,130.4,35.9,-0.011,0.015,-0.001
H24,243.5,48.1,-10.1,0.004,-0.004,-0.001
H25,113.6,322.2,22.4,-0.037,0.014,0.008
H26,280.0,280.8,68.3,0.000,-0.002,0.000
H27,336.6,244.5,-173.0,-0.017,0.001,0.002
H28,207.1,361.0,-205.9,0.004,-0.015,0.000
H29,171.6,71.2,-247.6,-0.004,0.011,0.011
H30,38.3,176.6,-196.0,-0.011,-0.001,0.002